## Effects of one substituent (computed, isolated molecules, 298.15 K, ±0.02 eV)

### Bond dissociation enthalpy

| substituent | molecule | product | bond dissociation enthalpy (eV) |
| --- | --- | --- | --- |
| 4-methoxyphenyl | COc1ccc(C2C=C(c3ccco3)C2)cc1 | COc1ccc([C]2C=C(c3ccco3)C2)cc1 + [H] | 3.314 |
| 4-methylphenyl | Cc1ccc(C2C=C(c3ccco3)C2)cc1 | Cc1ccc([C]2C=C(c3ccco3)C2)cc1 + [H] | 3.317 |
| 4-chlorophenyl | Clc1ccc(C2C=C(c3ccco3)C2)cc1 | Clc1ccc([C]2C=C(c3ccco3)C2)cc1 + [H] | 3.323 |
| 4-pyridyl | C1=C(c2ccco2)CC1c1ccncc1 | C1=C(c2ccco2)C[C]1c1ccncc1 + [H] | 3.338 |
| methoxycarbonyl | COC(=O)C1C=C(c2ccco2)C1 | COC(=O)[C]1C=C(c2ccco2)C1 + [H] | 3.501 |
| carbamoyl | NC(=O)C1C=C(c2ccco2)C1 | NC(=O)[C]1C=C(c2ccco2)C1 + [H] | 3.547 |
| mercapto | SC1C=C(c2ccco2)C1 | S[C]1C=C(c2ccco2)C1 + [H] | 3.563 |
| tert-butyl | CC(C)(C)C1C=C(c2ccco2)C1 | CC(C)(C)[C]1C=C(c2ccco2)C1 + [H] | 3.587 |
| propargyl | C#CCC1C=C(c2ccco2)C1 | C#CC[C]1C=C(c2ccco2)C1 + [H] | 3.653 |
| H | C1=C(c2ccco2)CC1 | [CH]1C=C(c2ccco2)C1 + [H] | 3.693 |
| acetoxy | CC(=O)OC1C=C(c2ccco2)C1 | CC(=O)O[C]1C=C(c2ccco2)C1 + [H] | 3.741 |
| methylsulfonyl | CS(=O)(=O)C1C=C(c2ccco2)C1 | CS(=O)(=O)[C]1C=C(c2ccco2)C1 + [H] | 3.776 |

| substituent | molecule | product | bond dissociation enthalpy (eV) |
| --- | --- | --- | --- |
| dimethylamino | CN(C)c1ccc(S(C)(=O)=O)nc1 | CN(C)c1[c]nc(S(C)(=O)=O)cc1 + [H] | 4.578 |
| carbamoyl | CS(=O)(=O)c1ccc(C(N)=O)cn1 | CS(=O)(=O)c1ccc(C(N)=O)[c]n1 + [H] | 4.607 |
| tert-butyl | CC(C)(C)c1ccc(S(C)(=O)=O)nc1 | CC(C)(C)c1[c]nc(S(C)(=O)=O)cc1 + [H] | 4.625 |
| methoxy | COc1ccc(S(C)(=O)=O)nc1 | COc1[c]nc(S(C)(=O)=O)cc1 + [H] | 4.647 |
| vinyl | C=Cc1ccc(S(C)(=O)=O)nc1 | C=Cc1[c]nc(S(C)(=O)=O)cc1 + [H] | 4.662 |
| methylthio | CSc1ccc(S(C)(=O)=O)nc1 | CSc1[c]nc(S(C)(=O)=O)cc1 + [H] | 4.664 |
| acetyl | CC(=O)c1ccc(S(C)(=O)=O)nc1 | CC(=O)c1[c]nc(S(C)(=O)=O)cc1 + [H] | 4.664 |
| amino | CS(=O)(=O)c1ccc(N)cn1 | CS(=O)(=O)c1ccc(N)[c]n1 + [H] | 4.667 |
| hydroxymethyl | CS(=O)(=O)c1ccc(CO)cn1 | CS(=O)(=O)c1ccc(CO)[c]n1 + [H] | 4.671 |
| aminomethyl | CS(=O)(=O)c1ccc(CN)cn1 | CS(=O)(=O)c1ccc(CN)[c]n1 + [H] | 4.682 |
| methyl | Cc1ccc(S(C)(=O)=O)nc1 | Cc1[c]nc(S(C)(=O)=O)cc1 + [H] | 4.687 |
| cyclopropyl | CS(=O)(=O)c1ccc(C2CC2)cn1 | CS(=O)(=O)c1ccc(C2CC2)[c]n1 + [H] | 4.701 |
| formyl | CS(=O)(=O)c1ccc(C=O)cn1 | CS(=O)(=O)c1ccc(C=O)[c]n1 + [H] | 4.713 |
| acetoxy | CC(=O)Oc1ccc(S(C)(=O)=O)nc1 | CC(=O)Oc1[c]nc(S(C)(=O)=O)cc1 + [H] | 4.732 |
| methoxycarbonyl | COC(=O)c1ccc(S(C)(=O)=O)nc1 | COC(=O)c1[c]nc(S(C)(=O)=O)cc1 + [H] | 4.750 |
| ethynyl | C#Cc1ccc(S(C)(=O)=O)nc1 | C#Cc1[c]nc(S(C)(=O)=O)cc1 + [H] | 4.751 |
| fluoro | CS(=O)(=O)c1ccc(F)cn1 | CS(=O)(=O)c1ccc(F)[c]n1 + [H] | 4.757 |
| carboxy | CS(=O)(=O)c1ccc(C(=O)O)cn1 | CS(=O)(=O)c1ccc(C(=O)O)[c]n1 + [H] | 4.757 |
| bromo | CS(=O)(=O)c1ccc(Br)cn1 | CS(=O)(=O)c1ccc(Br)[c]n1 + [H] | 4.764 |
| chloro | CS(=O)(=O)c1ccc(Cl)cn1 | CS(=O)(=O)c1ccc(Cl)[c]n1 + [H] | 4.767 |

### Hydration of the carbonyl group with O

| substituent | molecule | product | reaction enthalpy (eV) |
| --- | --- | --- | --- |
| nitro | CSCC(=O)CC(O)[N+](=O)[O-] | CSCC(O)(O)CC(O)[N+](=O)[O-] | -0.321 |
| silyl | CSCC(=O)CC(O)[SiH3] | CSCC(O)(O)CC(O)[SiH3] | -0.272 |
| 4-nitrophenyl | CSCC(=O)CC(O)c1ccc([N+](=O)[O-])cc1 | CSCC(O)(O)CC(O)c1ccc([N+](=O)[O-])cc1 | -0.265 |
| ethyl | CCC(O)CC(=O)CSC | CCC(O)CC(O)(O)CSC | -0.234 |
| cyano | CSCC(=O)CC(O)C#N | CSCC(O)(O)CC(O)C#N | -0.206 |
| H | CSCC(=O)CCO | CSCC(O)(O)CCO | -0.192 |